Calculated enthalpies of isomers (isolated molecules, 298.15 K)

C12H19NO2S (±0.3 kcal/mol)

isomer	enthalpy above the lowest of these (kcal/mol)
CN(C)[C@H]1CCSC[C@@H](CO)c2ccoc21	0.0
CN(C)[C@H]1CCSC[C@H](CO)c2ccoc21	0.1

C8H7NO (±0.5 kcal/mol)

isomer	enthalpy above the lowest of these (kcal/mol)
C#C[C@H](/C=C/C#N)OC=C	84.7
C#Cc1oc(N)cc1C=C	60.0
Nc1cc2ccccc2o1	0.0
C#Cc1ccc(CO)nc1	41.5

C17H33NO3SSi (±0.3 kcal/mol)

isomer	enthalpy above the lowest of these (kcal/mol)
C[Si](C)(C)[C@H]1C[C@H](CN[C@@H]2COCCSC2)[C@H]2CCOC[C@@H]2O1	1.6
C[Si](C)(C)[C@H]1C[C@H](CN[C@H]2COCCSC2)[C@H]2CCOC[C@H]2O1	4.9
C[Si](C)(C)[C@H]1C[C@H](CN[C@H]2COCCSC2)[C@@H]2CCOC[C@H]2O1	0.0
C[Si](C)(C)[C@H]1C[C@H](CN[C@@H]2COCCSC2)[C@H]2CCOC[C@H]2O1	1.8

C13H19NO (±0.2 kcal/mol)

isomer	enthalpy above the lowest of these (kcal/mol)
COc1ccc([C@H]2N[C@@H]2C(C)(C)C)cc1	0.0
COc1ccc([C@H]2N[C@H]2C(C)(C)C)cc1	4.6

C9H13NO3 (±0.2 kcal/mol)

isomer	enthalpy above the lowest of these (kcal/mol)
O=C[C@H]1[C@H]2CCN[C@H]2C[C@H]1C(=O)O	0.0
O=C[C@H]1[C@@H]2CCN[C@H]2C[C@H]1C(=O)O	12.4
O=C[C@H]1[C@H]2CCN[C@@H]2C[C@H]1C(=O)O	12.3
O=C[C@H]1[C@H]2CCN[C@@H]2C[C@@H]1C(=O)O	10.0

C8H12FNO (±0.2 kcal/mol)

isomer	enthalpy above the lowest of these (kcal/mol)
CC(=O)N/C(=C/CF)C1CC1	2.1
CC(=O)N/C(=C\CF)C1CC1	0.0

C12H10BrNO2 (±0.7 kcal/mol)

isomer	enthalpy above the lowest of these (kcal/mol)
CNc1cc(Br)c2cc(C(=O)O)ccc2c1	0.0
CC(=O)Nc1oc(-c2ccccc2)cc1Br	23.2
NC(=O)c1oc(Br)cc1Cc1ccccc1	21.4

C8H11BO2S (±0.5 kcal/mol)

isomer	enthalpy above the lowest of these (kcal/mol)
Cc1cccc(SCB(O)O)c1	0.0
OB(O)[C@H]1CC[C@@H]1c1cccs1	25.1
OB(O)CSCc1ccccc1	1.5
OB(O)CCc1cccc(S)c1	2.1
CSCc1cccc(B(O)O)c1	1.7
C[S@](=O)CBOc1ccccc1	73.1